Calculated bond dissociation enthalpies (isolated molecules, 298.15 K, some bonds left out, machine-learned potential, ±0.02 eV)

**O=C(CC1CCC1)OO[N+](=O)[O-]**

{"bond": "C-C", "radicals_formed": "[CH2]C(=O)OO[N+](=O)[O-] + [CH]1CCC1", "bond_dissociation_enthalpy_ev": 3.815}
{"bond": "O-O", "radicals_formed": "[O]C(=O)CC1CCC1 + [O][N+](=O)[O-]", "bond_dissociation_enthalpy_ev": 1.326}
{"bond": "C-H", "radicals_formed": "O=C([CH]C1CCC1)OO[N+](=O)[O-] + [H]", "bond_dissociation_enthalpy_ev": 4.043}
{"bond": "C-H", "radicals_formed": "O=C(C[C]1CCC1)OO[N+](=O)[O-] + [H]", "bond_dissociation_enthalpy_ev": 4.249}
{"bond": "C-H", "radicals_formed": "O=C(CC1[CH]CC1)OO[N+](=O)[O-] + [H]", "bond_dissociation_enthalpy_ev": 4.362}
{"bond": "C-H", "radicals_formed": "O=C(CC1C[CH]C1)OO[N+](=O)[O-] + [H]", "bond_dissociation_enthalpy_ev": 4.343}
{"bond": "N-O", "radicals_formed": "[O]OC(=O)CC1CCC1 + O=[N+][O-]", "bond_dissociation_enthalpy_ev": 1.235}

**Cc1ncc(C=NO)cn1**

{"bond": "C-C", "radicals_formed": "[CH3] + ON=Cc1cn[c]nc1", "bond_dissociation_enthalpy_ev": 4.481}
{"bond": "C-C", "radicals_formed": "Cc1nc[c]cn1 + [CH]=NO", "bond_dissociation_enthalpy_ev": 4.906}
{"bond": "N-O", "radicals_formed": "Cc1ncc(C=[N])cn1 + [OH]", "bond_dissociation_enthalpy_ev": 2.747}
{"bond": "C-H", "radicals_formed": "[CH2]c1ncc(C=NO)cn1 + [H]", "bond_dissociation_enthalpy_ev": 3.953}
{"bond": "C-H", "radicals_formed": "Cc1n[c]c(C=NO)cn1 + [H]", "bond_dissociation_enthalpy_ev": 4.601}
{"bond": "O-H", "radicals_formed": "Cc1ncc(C=N[O])cn1 + [H]", "bond_dissociation_enthalpy_ev": 3.623}

**Sc1ccc2cc[nH]c2c1**

{"bond": "C-S", "radicals_formed": "[SH] + [c]1ccc2cc[nH]c2c1", "bond_dissociation_enthalpy_ev": 3.808}
{"bond": "S-H", "radicals_formed": "[S]c1ccc2cc[nH]c2c1 + [H]", "bond_dissociation_enthalpy_ev": 3.369}
{"bond": "C-H", "radicals_formed": "Sc1[c]cc2cc[nH]c2c1 + [H]", "bond_dissociation_enthalpy_ev": 4.911}
{"bond": "C-H", "radicals_formed": "Sc1c[c]c2cc[nH]c2c1 + [H]", "bond_dissociation_enthalpy_ev": 4.900}
{"bond": "C-H", "radicals_formed": "Sc1ccc2[c]c[nH]c2c1 + [H]", "bond_dissociation_enthalpy_ev": 5.202}
{"bond": "C-H", "radicals_formed": "Sc1ccc2c[c][nH]c2c1 + [H]", "bond_dissociation_enthalpy_ev": 5.172}
{"bond": "N-H", "radicals_formed": "Sc1ccc2c(c1)[N]C=C2 + [H]", "bond_dissociation_enthalpy_ev": 3.933}
{"bond": "C-H", "radicals_formed": "Sc1[c]c2[nH]ccc2cc1 + [H]", "bond_dissociation_enthalpy_ev": 4.937}